Conformers (calculated, isolated molecules, atoms numbered as in the SMILES, hydrogens last, from a machine-learned potential, ±0.004 eV)

**CC(=O)[C@H](CN)CN(C)C**

conformer: shape | energy above the lowest (eV)
- 1: C1-C2-C4-C5 -91°; C2-C4-C5-N6 -71°; C4-C5-N6-H17 51°; C2-C4-C7-N8 167°; C4-C7-N8-C9 68° | 0.000
- 2: C1-C2-C4-C5 -151°; C2-C4-C5-N6 57°; C4-C5-N6-H17 165°; C2-C4-C7-N8 178°; C4-C7-N8-C9 -171° | 0.004
- 3: C1-C2-C4-C5 -121°; C2-C4-C5-N6 64°; C4-C5-N6-H17 -166°; C2-C4-C7-N8 -62°; C4-C7-N8-C9 161° | 0.013
- 4: C1-C2-C4-C5 -137°; C2-C4-C5-N6 -73°; C4-C5-N6-H17 -179°; C2-C4-C7-N8 -61°; C4-C7-N8-C9 163°; hydrogen bond N6-H···O3 2.23 Å | 0.017
- 5: C1-C2-C4-C5 -137°; C2-C4-C5-N6 163°; C4-C5-N6-H17 -175°; C2-C4-C7-N8 -178°; C4-C7-N8-C9 -169°; hydrogen bond N6-H···N8 2.29 Å | 0.035

**CC(=O)[C@H](CN)C[N+](=O)[O-]**

- 1: C1-C2-C4-C5 -47°; C2-C4-C5-N6 -60°; C4-C5-N6-H17 -79°; C2-C4-C7-N8 177°; C4-C7-N8-O9 77° | 0.000
- 2: C1-C2-C4-C5 -100°; C2-C4-C5-N6 -72°; C4-C5-N6-H17 58°; C2-C4-C7-N8 -71°; C4-C7-N8-O9 -165° | 0.005
- 3: C1-C2-C4-C5 -85°; C2-C4-C5-N6 -68°; C4-C5-N6-H17 49°; C2-C4-C7-N8 178°; C4-C7-N8-O9 -102° | 0.046
- 4: C1-C2-C4-C5 -57°; C2-C4-C5-N6 -62°; C4-C5-N6-H17 76°; C2-C4-C7-N8 -170°; C4-C7-N8-O9 -134° | 0.073
- 5: C1-C2-C4-C5 -129°; C2-C4-C5-N6 178°; C4-C5-N6-H17 168°; C2-C4-C7-N8 -71°; C4-C7-N8-O9 -91° | 0.094

**CC(=O)[C@H](CN)Cc1ccccc1**

- 1: C1-C2-C4-C5 -117°; C2-C4-C5-N6 63°; C4-C5-N6-H20 76°; C2-C4-C7-C8 -63°; C4-C7-C8-C9 -85° | 0.000
- 2: C1-C2-C4-C5 -152°; C2-C4-C5-N6 58°; C4-C5-N6-H20 164°; C2-C4-C7-C8 -174°; C4-C7-C8-C9 -103° | 0.013
- 3: C1-C2-C4-C5 -99°; C2-C4-C5-N6 -67°; C4-C5-N6-H20 -67°; C2-C4-C7-C8 -67°; C4-C7-C8-C9 94° | 0.020
- 4: C1-C2-C4-C5 -123°; C2-C4-C5-N6 176°; C4-C5-N6-H20 78°; C2-C4-C7-C8 -60°; C4-C7-C8-C9 -81° | 0.041

**CC(=O)C[C@H](CN)CCC(=O)O**

- 1: C1-C2-C4-C5 -169°; C2-C4-C5-C6 -158°; C4-C5-C6-N7 176°; C5-C6-N7-H21 82°; C4-C5-C8-C9 -70° | 0.000
- 2: C1-C2-C4-C5 71°; C2-C4-C5-C6 176°; C4-C5-C6-N7 173°; C5-C6-N7-H21 81°; C4-C5-C8-C9 56°; hydrogen bond N7-H···O11 2.18 Å | 0.004
- 3: C1-C2-C4-C5 159°; C2-C4-C5-C6 67°; C4-C5-C6-N7 -95°; C5-C6-N7-H21 64°; C4-C5-C8-C9 -171°; hydrogen bond N7-H···O3 2.02 Å; hydrogen bond O12-H···N7 1.80 Å | 0.009
- 4: C1-C2-C4-C5 -126°; C2-C4-C5-C6 73°; C4-C5-C6-N7 -58°; C5-C6-N7-H21 175°; C4-C5-C8-C9 -55° | 0.035
- 5: C1-C2-C4-C5 -168°; C2-C4-C5-C6 -147°; C4-C5-C6-N7 -59°; C5-C6-N7-H21 169°; C4-C5-C8-C9 -61° | 0.040

**CC(=O)C[C@H](CN)CCCO**

- 1: C1-C2-C4-C5 -177°; C2-C4-C5-C6 -166°; C4-C5-C6-N7 179°; C5-C6-N7-H20 -55°; C4-C5-C8-C9 -148°; hydrogen bond O11-H···O3 1.95 Å | 0.000
- 2: C1-C2-C4-C5 147°; C2-C4-C5-C6 -78°; C4-C5-C6-N7 46°; C5-C6-N7-H20 63°; C4-C5-C8-C9 -177° | 0.020
- 3: C1-C2-C4-C5 -172°; C2-C4-C5-C6 -163°; C4-C5-C6-N7 65°; C5-C6-N7-H20 -174°; C4-C5-C8-C9 -159° | 0.035
- 4: C1-C2-C4-C5 -81°; C2-C4-C5-C6 -50°; C4-C5-C6-N7 -57°; C5-C6-N7-H20 80°; C4-C5-C8-C9 -171° | 0.040
- 5: C1-C2-C4-C5 168°; C2-C4-C5-C6 -69°; C4-C5-C6-N7 -61°; C5-C6-N7-H20 -75°; C4-C5-C8-C9 -69° | 0.047

**CC(=O)C[C@H](CN)CCF**

- 1: C1-C2-C4-C5 -172°; C2-C4-C5-C6 -166°; C4-C5-C6-N7 -66°; C5-C6-N7-H19 -82°; C4-C5-C8-C9 -179° | 0.000
- 2: C1-C2-C4-C5 148°; C2-C4-C5-C6 -79°; C4-C5-C6-N7 49°; C5-C6-N7-H19 63°; C4-C5-C8-C9 -75° | 0.003
- 3: C1-C2-C4-C5 -161°; C2-C4-C5-C6 -153°; C4-C5-C6-N7 -59°; C5-C6-N7-H19 169°; C4-C5-C8-C9 -59° | 0.028
- 4: C1-C2-C4-C5 -157°; C2-C4-C5-C6 -174°; C4-C5-C6-N7 173°; C5-C6-N7-H19 -53°; C4-C5-C8-C9 55° | 0.068
- 5: C1-C2-C4-C5 172°; C2-C4-C5-C6 -74°; C4-C5-C6-N7 166°; C5-C6-N7-H19 171°; C4-C5-C8-C9 -77° | 0.068